Calculated proton affinities of C=CCc1cc[nH]n1 (gas phase, 298.15 K, ±0.5 kcal/mol)

ion formed: atom; proton affinity (kcal/mol)
C=CCc1cc[nH][nH+]1: N; 220.5